Relaxed molecules, calculated positions (Å). Atoms in the order of the SMILES, hydrogens last

**C=C(C)[C@@H](O)/C=C/c1ccc(C#N)cc1**

Double bonds: C1=C2, C6=C7
Triple bond: C12#N13
Aromatic bonds: C8:C9, C8:C15, C9:C10, C10:C11, C11:C14, C14:C15

Angles: C1–C2–C3 123°, C1–C2–C4 120°, C3–C2–C4 117°, C2–C4–O5 112°, C2–C4–C6 111°, O5–C4–C6 108°, C4–C6–C7 125°, C6–C7–C8 126°, C7–C8–C9 123°, C7–C8–C15 119°, C9–C8–C15 118°, C8–C9–C10 121°, C9–C10–C11 120°, C10–C11–C12 120°, C10–C11–C14 119°, C12–C11–C14 120°, C11–C12–N13 180°, C11–C14–C15 120°, C8–C15–C14 121°

atom	x (Å)	y (Å)	z (Å)
C1	2.75	-2.27	-2.54
C2	1.53	-1.82	-2.23
C3	0.37	-2.73	-1.96
C4	1.27	-0.34	-2.15
O5	0.26	0.06	-3.06
C6	0.84	0.06	-0.77
C7	-0.32	0.64	-0.47
C8	-0.76	1.04	0.87
C9	-0.11	0.63	2.04
C10	-0.54	1.04	3.28
C11	-1.66	1.88	3.39
C12	-2.12	2.31	4.68
N13	-2.49	2.65	5.72
C14	-2.33	2.28	2.23
C15	-1.88	1.86	0.99
H16	3.57	-1.58	-2.73
H17	2.97	-3.32	-2.61
H18	0.65	-3.77	-2.13
H19	0.04	-2.63	-0.93
H20	-0.47	-2.48	-2.59
H21	2.20	0.19	-2.37
H22	0.55	-0.19	-3.94
H23	1.57	-0.17	0.01
H24	-1.00	0.86	-1.29
H25	0.75	-0.03	1.98
H26	-0.03	0.72	4.18
H27	-3.20	2.93	2.32
H28	-2.41	2.18	0.10

**O[C@@H](CC(F)F)c1ccco1**

Aromatic bonds: C7:C8, C7:O11, C8:C9, C9:C10, C10:O11

Angles: O1–C2–C3 106°, O1–C2–C7 111°, C3–C2–C7 112°, C2–C3–C4 112°, C3–C4–F5 110°, C3–C4–F6 110°, F5–C4–F6 106°, C2–C7–C8 133°, C2–C7–O11 116°, C8–C7–O11 111°, C7–C8–C9 106°, C8–C9–C10 106°, C9–C10–O11 111°, C7–O11–C10 107°

atom	x (Å)	y (Å)	z (Å)
O1	-0.33	0.82	1.73
C2	0.16	-0.11	0.77
C3	-0.97	-1.10	0.52
C4	-1.32	-1.87	1.76
F5	-0.24	-2.62	2.16
F6	-2.32	-2.75	1.49
C7	0.57	0.59	-0.48
C8	0.31	1.83	-0.98
C9	0.99	1.89	-2.24
C10	1.59	0.69	-2.41
O11	1.35	-0.12	-1.34
H12	0.38	1.44	1.93
H13	1.02	-0.65	1.16
H14	-0.67	-1.81	-0.25
H15	-1.85	-0.55	0.19
H16	-1.62	-1.26	2.60
H17	-0.29	2.59	-0.51
H18	1.02	2.72	-2.93
H19	2.21	0.27	-3.18

**OB(O)/C=C/c1cccc(C(F)(F)F)c1**

Double bond: C4=C5
Aromatic bonds: C6:C7, C6:C15, C7:C8, C8:C9, C9:C10, C10:C15

Angles: O1–B2–O3 124°, O1–B2–C4 118°, O3–B2–C4 117°, B2–C4–C5 122°, C4–C5–C6 127°, C5–C6–C7 123°, C5–C6–C15 119°, C7–C6–C15 118°, C6–C7–C8 121°, C7–C8–C9 121°, C8–C9–C10 119°, C9–C10–C11 120°, C9–C10–C15 121°, C11–C10–C15 119°, C10–C11–F12 112°, C10–C11–F13 112°, C10–C11–F14 112°, F12–C11–F13 107°, F12–C11–F14 107°, F13–C11–F14 107°, C6–C15–C10 121°

atom	x (Å)	y (Å)	z (Å)
O1	0.90	0.42	4.07
B2	-0.29	0.96	3.67
O3	-1.17	1.59	4.51
C4	-0.68	0.86	2.17
C5	0.11	0.26	1.27
C6	-0.15	0.10	-0.16
C7	-1.27	0.64	-0.80
C8	-1.47	0.46	-2.16
C9	-0.56	-0.28	-2.92
C10	0.55	-0.82	-2.29
C11	1.53	-1.65	-3.07
F12	1.52	-1.34	-4.37
F13	2.78	-1.49	-2.64
F14	1.25	-2.96	-2.98
C15	0.76	-0.63	-0.93
H16	1.09	0.50	5.01
H17	-0.90	1.63	5.43
H18	-1.63	1.29	1.86
H19	1.04	-0.17	1.62
H20	-1.99	1.22	-0.23
H21	-2.34	0.89	-2.64
H22	-0.71	-0.42	-3.98
H23	1.64	-1.06	-0.45

**CC(=O)O/C=C\[C@@H]1C[C@@H]1CN**

Double bonds: C2=O3, C5=C6

Angles: C1–C2–O3 126°, C1–C2–O4 110°, O3–C2–O4 124°, C2–O4–C5 117°, O4–C5–C6 120°, C5–C6–C7 125°, C6–C7–C8 119°, C6–C7–C9 121°, C8–C7–C9 59°, C7–C8–C9 61°, C7–C9–C8 60°, C7–C9–C10 120°, C8–C9–C10 120°, C9–C10–N11 109°

atom	x (Å)	y (Å)	z (Å)
C1	1.77	-2.64	-2.75
C2	2.27	-1.67	-1.73
O3	3.41	-1.57	-1.35
O4	1.25	-0.90	-1.27
C5	1.56	0.05	-0.31
C6	0.61	0.86	0.16
C7	-0.80	0.83	-0.26
C8	-1.63	2.09	-0.15
C9	-1.92	0.95	0.77
C10	-1.59	1.06	2.23
N11	-1.30	-0.28	2.76
H12	1.30	-2.10	-3.56
H13	2.59	-3.24	-3.11
H14	1.01	-3.28	-2.30
H15	2.60	0.08	-0.02
H16	0.92	1.58	0.90
H17	-1.02	0.19	-1.09
H18	-1.14	2.96	0.27
H19	-2.33	2.31	-0.95
H20	-2.79	0.36	0.56
H21	-0.77	1.77	2.37
H22	-2.45	1.45	2.77
H23	-1.08	-0.23	3.75
H24	-0.47	-0.65	2.30